Computed bond dissociation enthalpy by substituent (gas phase, 298.15 K, ±0.4 kcal/mol)

substituent	molecule	product	bond dissociation enthalpy (kcal/mol)
bromo	CN(C)CC(O)CBr	CN(C)C[C](O)CBr + [H]	87.1
chloro	CN(C)CC(O)CCl	CN(C)C[C](O)CCl + [H]	89.8
methylsulfonyl	CN(C)CC(O)CS(C)(=O)=O	CN(C)C[C](O)CS(C)(=O)=O + [H]	90.3
methylthio	CSCC(O)CN(C)C	CSC[C](O)CN(C)C + [H]	90.4
nitro	CN(C)CC(O)C[N+](=O)[O-]	CN(C)C[C](O)C[N+](=O)[O-] + [H]	90.6
phosphono	CN(C)CC(O)CP(=O)(O)O	CN(C)C[C](O)CP(=O)(O)O + [H]	90.7
tert-butyl	CN(C)CC(O)CC(C)(C)C	CN(C)C[C](O)CC(C)(C)C + [H]	91.2
acetoxy	CC(=O)OCC(O)CN(C)C	CC(=O)OC[C](O)CN(C)C + [H]	91.5
acetyl	CC(=O)CC(O)CN(C)C	CC(=O)C[C](O)CN(C)C + [H]	91.5
dimethylamino	CN(C)CC(O)CN(C)C	CN(C)C[C](O)CN(C)C + [H]	91.6
mercapto	CN(C)CC(O)CS	CN(C)C[C](O)CS + [H]	92.0
trifluoromethyl	CN(C)CC(O)CC(F)(F)F	CN(C)C[C](O)CC(F)(F)F + [H]	92.0
hydroxymethyl	CN(C)CC(O)CCO	CN(C)C[C](O)CCO + [H]	92.1
cyclopropyl	CN(C)CC(O)CC1CC1	CN(C)C[C](O)CC1CC1 + [H]	92.1
aminomethyl	CN(C)CC(O)CCN	CN(C)C[C](O)CCN + [H]	92.2
formyl	CN(C)CC(O)CC=O	CN(C)C[C](O)CC=O + [H]	92.3
methoxy	COCC(O)CN(C)C	COC[C](O)CN(C)C + [H]	92.3
H	CC(O)CN(C)C	C[C](O)CN(C)C + [H]	92.4
phenyl	CN(C)CC(O)Cc1ccccc1	CN(C)C[C](O)Cc1ccccc1 + [H]	92.4
ethyl	CCCC(O)CN(C)C	CCC[C](O)CN(C)C + [H]	92.5
vinyl	C=CCC(O)CN(C)C	C=CC[C](O)CN(C)C + [H]	92.5
carbamoyl	CN(C)CC(O)CC(N)=O	CN(C)C[C](O)CC(N)=O + [H]	92.5
methyl	CCC(O)CN(C)C	CC[C](O)CN(C)C + [H]	92.7
benzyl	CN(C)CC(O)CCc1ccccc1	CN(C)C[C](O)CCc1ccccc1 + [H]	92.7
methoxycarbonyl	COC(=O)CC(O)CN(C)C	COC(=O)C[C](O)CN(C)C + [H]	92.8
isopropyl	CC(C)CC(O)CN(C)C	CC(C)C[C](O)CN(C)C + [H]	92.8
carboxy	CN(C)CC(O)CC(=O)O	CN(C)C[C](O)CC(=O)O + [H]	93.2
acetamido	CC(=O)NCC(O)CN(C)C	CC(=O)NC[C](O)CN(C)C + [H]	93.3
cyano	CN(C)CC(O)CC#N	CN(C)C[C](O)CC#N + [H]	93.4
fluoro	CN(C)CC(O)CF	CN(C)C[C](O)CF + [H]	93.4
amino	CN(C)CC(O)CN	CN(C)C[C](O)CN + [H]	93.5
ethynyl	C#CCC(O)CN(C)C	C#CC[C](O)CN(C)C + [H]	93.5
hydroxy	CN(C)CC(O)CO	CN(C)C[C](O)CO + [H]	93.7

substituent	molecule	product	bond dissociation enthalpy (kcal/mol)
dimethylamino	CN(C)CS(C)=O	[CH2]S(=O)CN(C)C + [H]	99.5
amino	CS(=O)CN	[CH2]S(=O)CN + [H]	100.2
carboxymethyl	CS(=O)CCC(=O)O	[CH2]S(=O)CCC(=O)O + [H]	100.4
2-oxopropyl	CC(=O)CCS(C)=O	[CH2]S(=O)CCC(C)=O + [H]	100.5
cyanomethyl	CS(=O)CCC#N	[CH2]S(=O)CCC#N + [H]	100.9
trimethylsilyl	CS(=O)C[Si](C)(C)C	[CH2]S(=O)C[Si](C)(C)C + [H]	100.9
silyl	CS(=O)C[SiH3]	[CH2]S(=O)C[SiH3] + [H]	101.0
tert-butyl	CS(=O)CC(C)(C)C	[CH2]S(=O)CC(C)(C)C + [H]	101.0
cyclobutyl	CS(=O)CC1CCC1	[CH2]S(=O)CC1CCC1 + [H]	101.1
allyl	C=CCCS(C)=O	[CH2]S(=O)CCC=C + [H]	101.1
cyclopropyl	CS(=O)CC1CC1	[CH2]S(=O)CC1CC1 + [H]	101.2
aminomethyl	CS(=O)CCN	[CH2]S(=O)CCN + [H]	101.2
methoxymethyl	COCCS(C)=O	[CH2]S(=O)CCOC + [H]	101.3
methoxy	COCS(C)=O	[CH2]S(=O)COC + [H]	101.3
4-methylphenyl	Cc1ccc(CS(C)=O)cc1	[CH2]S(=O)Cc1ccc(C)cc1 + [H]	101.3
propargyl	C#CCCS(C)=O	C#CCCS([CH2])=O + [H]	101.4
phenyl	CS(=O)Cc1ccccc1	[CH2]S(=O)Cc1ccccc1 + [H]	101.4
formyl	CS(=O)CC=O	[CH2]S(=O)CC=O + [H]	101.4
isopropenyl	C=C(C)CS(C)=O	[CH2]S(=O)CC(=C)C + [H]	101.4
4-cyanophenyl	CS(=O)Cc1ccc(C#N)cc1	[CH2]S(=O)Cc1ccc(C#N)cc1 + [H]	101.7
ethynyl	C#CCS(C)=O	C#CCS([CH2])=O + [H]	101.7
4-nitrophenyl	CS(=O)Cc1ccc([N+](=O)[O-])cc1	[CH2]S(=O)Cc1ccc([N+](=O)[O-])cc1 + [H]	101.7
dihydroxyboryl	CS(=O)CB(O)O	[CH2]S(=O)CB(O)O + [H]	101.7
4-aminophenyl	CS(=O)Cc1ccc(N)cc1	[CH2]S(=O)Cc1ccc(N)cc1 + [H]	101.7
phenoxy	CS(=O)COc1ccccc1	[CH2]S(=O)COc1ccccc1 + [H]	101.7
2-hydroxyethyl	CS(=O)CCCO	[CH2]S(=O)CCCO + [H]	101.7
4-(trifluoromethyl)phenyl	CS(=O)Cc1ccc(C(F)(F)F)cc1	[CH2]S(=O)Cc1ccc(C(F)(F)F)cc1 + [H]	101.7
4-chlorophenyl	CS(=O)Cc1ccc(Cl)cc1	[CH2]S(=O)Cc1ccc(Cl)cc1 + [H]	101.8
2-furyl	CS(=O)Cc1ccco1	[CH2]S(=O)Cc1ccco1 + [H]	101.8
difluoromethyl	CS(=O)CC(F)F	[CH2]S(=O)CC(F)F + [H]	101.8
acetyl	CC(=O)CS(C)=O	[CH2]S(=O)CC(C)=O + [H]	101.8
4-pyridyl	CS(=O)Cc1ccncc1	[CH2]S(=O)Cc1ccncc1 + [H]	101.9
fluoro	CS(=O)CF	[CH2]S(=O)CF + [H]	101.9
carbamoyl	CS(=O)CC(N)=O	[CH2]S(=O)CC(N)=O + [H]	102.0
trifluoromethoxy	CS(=O)COC(F)(F)F	[CH2]S(=O)COC(F)(F)F + [H]	102.0
chloro	CS(=O)CCl	[CH2]S(=O)CCl + [H]	102.0
cyano	CS(=O)CC#N	[CH2]S(=O)CC#N + [H]	102.0
methylsulfonyl	CS(=O)CS(C)(=O)=O	[CH2]S(=O)CS(C)(=O)=O + [H]	102.2
hydroxy	CS(=O)CO	[CH2]S(=O)CO + [H]	102.5
carboxy	CS(=O)CC(=O)O	[CH2]S(=O)CC(=O)O + [H]	102.6